Conformers, computed (isolated molecules, atoms numbered as in the SMILES, hydrogens last, machine-learned potential, ±0.004 eV)

COc1ccc([C@@H]2N[C@@H]2Oc2ccccc2)cc1:

conformer  shape                                                                         energy above the lowest (eV)
1          C1-O2-C3-C4 -179°; C5-C6-C7-N8 -168°; N8-C9-O10-C11 -150°; C9-O10-C11-C12 1°  0.000
2          C1-O2-C3-C4 0°; C5-C6-C7-N8 -166°; N8-C9-O10-C11 -151°; C9-O10-C11-C12 -179°  0.005
3          C1-O2-C3-C4 0°; C5-C6-C7-N8 -149°; N8-C9-O10-C11 80°; C9-O10-C11-C12 171°     0.061
4          C1-O2-C3-C4 -180°; C5-C6-C7-N8 135°; N8-C9-O10-C11 80°; C9-O10-C11-C12 -9°    0.084
5          C1-O2-C3-C4 -1°; C5-C6-C7-N8 132°; N8-C9-O10-C11 82°; C9-O10-C11-C12 170°     0.086

COc1ccc([C@@H]2N[C@@H]2[S@@](C)=O)cc1:

conformer  shape                                                                                      energy above the lowest (eV)
1          C1-O2-C3-C4 178°; C5-C6-C7-N8 -34°; N8-C9-S10-C11 80°                                      0.000
2          C1-O2-C3-C4 1°; C5-C6-C7-N8 -47°; N8-C9-S10-C11 86°                                        0.042
3          C1-O2-C3-C4 179°; C5-C6-C7-N8 -177°; N8-C9-S10-C11 -132°; hydrogen bond N8-H···O12 2.21 Å  0.052

COc1ccc([C@@H]2N[C@@H]2[S@](C)=O)cc1:

conformer  shape                                                                                  energy above the lowest (eV)
1          C1-O2-C3-C4 179°; C5-C6-C7-N8 -180°; N8-C9-S10-C11 -150°                               0.000
2          C1-O2-C3-C4 1°; C5-C6-C7-N8 -34°; N8-C9-S10-C11 99°; hydrogen bond N8-H···O12 2.13 Å   0.009
3          C1-O2-C3-C4 180°; C5-C6-C7-N8 1°; N8-C9-S10-C11 -149°                                  0.010
4          C1-O2-C3-C4 -1°; C5-C6-C7-N8 139°; N8-C9-S10-C11 98°; hydrogen bond N8-H···O12 2.13 Å  0.015

COc1ccc([C@@H]2N[C@@H]2SC)cc1:

conformer  shape                                                     energy above the lowest (eV)
1          C1-O2-C3-C4 -179°; C5-C6-C7-N8 145°; N8-C9-S10-C11 86°    0.000
2          C1-O2-C3-C4 -1°; C5-C6-C7-N8 141°; N8-C9-S10-C11 86°      0.002
3          C1-O2-C3-C4 180°; C5-C6-C7-N8 -165°; N8-C9-S10-C11 -142°  0.015

COc1ccc([C@@H]2N[C@@H]2[N+](=O)[O-])cc1:

conformer  shape                                                                                  energy above the lowest (eV)
1          C1-O2-C3-C4 -1°; C5-C6-C7-N8 138°; N8-C9-N10-O11 -4°; hydrogen bond N8-H···O11 2.22 Å  0.000
2          C1-O2-C3-C4 2°; C5-C6-C7-N8 -35°; N8-C9-N10-O11 175°; hydrogen bond N8-H···O12 2.21 Å  0.001
3          C1-O2-C3-C4 -180°; C5-C6-C7-N8 178°; N8-C9-N10-O11 -5°                                 0.049
4          C1-O2-C3-C4 179°; C5-C6-C7-N8 -3°; N8-C9-N10-O11 176°                                  0.059

COc1ccc([C@@H]2N[C@H]2c2ccc(Cl)cc2)cc1:

conformer  shape                                                     energy above the lowest (eV)
1          C1-O2-C3-C4 179°; C5-C6-C7-N8 -170°; N8-C9-C10-C11 -146°  0.000
2          C1-O2-C3-C4 180°; C5-C6-C7-N8 16°; N8-C9-C10-C11 -148°    0.001
3          C1-O2-C3-C4 -2°; C5-C6-C7-N8 101°; N8-C9-C10-C11 14°      0.032
4          C1-O2-C3-C4 0°; C5-C6-C7-N8 -61°; N8-C9-C10-C11 14°       0.034
5          C1-O2-C3-C4 -179°; C5-C6-C7-N8 16°; N8-C9-C10-C11 -88°    0.062